# Calculated electron affinities of radicals (isolated molecules, 298.15 K, ±2 kJ/mol)

{"radical": "O=C1[CH]C(CF)C(=O)N1", "anion": "O=C1[CH-]C(CF)C(=O)N1", "electron_affinity_kj_per_mol": 230.7}
{"radical": "O=C1C[C](CF)C(=O)N1", "anion": "O=C1C[C-](CF)C(=O)N1", "electron_affinity_kj_per_mol": 244.5}
{"radical": "O=C1CC(CF)C(=O)[N]1", "anion": "O=C1CC(CF)C(=O)[N-]1", "electron_affinity_kj_per_mol": 415.2}